**Proton affinities of O=S(=O)(O)Oc1cccc(CS)c1, calculated (isolated molecules, 298.15 K, from a machine-learned potential, ±0.6 kcal/mol)**

{"ion_formed": "O=S(=O)(O)Oc1cccc(C[SH2+])c1", "atom": "S", "proton_affinity_kcal_per_mol": 191.1}
{"ion_formed": "O=S(O)(=[OH+])Oc1cccc(CS)c1", "atom": "O", "proton_affinity_kcal_per_mol": 181.7}
{"ion_formed": "O=S(=O)([OH2+])Oc1cccc(CS)c1", "atom": "O", "proton_affinity_kcal_per_mol": 169.4}
{"ion_formed": "O=S(=O)(O)[OH+]c1cccc(CS)c1", "atom": "O", "proton_affinity_kcal_per_mol": 167.9}